# Computed heats of reaction (gas phase, 298.15 K, ±0.02 to 0.06 eV)

{"reaction": "C=COc1c(CC(=O)c2ncno2)c(C(F)(F)Cl)nc2nnsc12 + hydrogen bromide (Br) = CC(Br)Oc1c(CC(=O)c2ncno2)c(C(F)(F)Cl)nc2nnsc12", "type": "addition of hydrogen bromide to the C=C bond", "reaction_enthalpy_ev": -0.687}
{"reaction": "C=COc1c(CC(=O)c2ncno2)c(C(F)(F)Cl)nc2nnsc12 + hydrogen chloride (Cl) = O=C(Cc1c(C(F)(F)Cl)nc2nnsc2c1OCCCl)c1ncno1", "type": "addition of hydrogen chloride to the C=C bond", "reaction_enthalpy_ev": -0.575}
{"reaction": "C=COc1c(CC(=O)c2ncno2)c(C(F)(F)Cl)nc2nnsc12 + 1,3-butadiene (C=CC=C) = O=C(Cc1c(C(F)(F)Cl)nc2nnsc2c1OC1CC=CCC1)c1ncno1", "type": "Diels-Alder reaction with 1,3-butadiene", "reaction_enthalpy_ev": -1.850}
{"reaction": "C=COc1c(CC(=O)c2ncno2)c(C(F)(F)Cl)nc2nnsc12 + hydrogen ([H][H]) = CCOc1c(CC(=O)c2ncno2)c(C(F)(F)Cl)nc2nnsc12", "type": "hydrogenation of the C=C bond", "reaction_enthalpy_ev": -1.330}
{"reaction": "C=COc1ccc(SC#N)c(CNC)c1 + chlorine (ClCl) = C=COc1ccc(SC#N)c(CNC)c1Cl + hydrogen chloride (Cl)", "type": "chlorination of the aromatic ring", "reaction_enthalpy_ev": -1.058}
{"reaction": "C=COc1ccc(SC#N)c(CNC)c1 + methane (C) = C=COc1ccc(SC#N)c(C)c1 + dimethylamine (CNC)", "type": "exchange of groups with methane", "reaction_enthalpy_ev": 0.213}
{"reaction": "C=COc1ccc(SC#N)c(CNC)c1 + nitric acid (O[N+](=O)[O-]) = C=COc1cc(CNC)c(SC#N)cc1[N+](=O)[O-] + water (O)", "type": "nitration of the aromatic ring with nitric acid", "reaction_enthalpy_ev": -0.949}
{"reaction": "C=COc1ccc(SC#N)c(CNC)c1 + bromine (BrBr) = CNCc1cc(OC(Br)CBr)ccc1SC#N", "type": "addition of bromine to the C=C bond", "reaction_enthalpy_ev": -1.097}
{"reaction": "C=COc1cccc(NC(CCO)NNC2CCCN2)c1 + hydrogen chloride (Cl) = OCCC(NNC1CCCN1)Nc1cccc(OCCCl)c1", "type": "addition of hydrogen chloride to the C=C bond", "reaction_enthalpy_ev": -0.408}
{"reaction": "C=COc1cccc(NC(CCO)NNC2CCCN2)c1 + 1,3-butadiene (C=CC=C) = OCCC(NNC1CCCN1)Nc1cccc(OC2CC=CCC2)c1", "type": "Diels-Alder reaction with 1,3-butadiene", "reaction_enthalpy_ev": -1.695}
{"reaction": "C=COc1cccc(NC(CCO)NNC2CCCN2)c1 + nitric acid (O[N+](=O)[O-]) = C=COc1ccc([N+](=O)[O-])c(NC(CCO)NNC2CCCN2)c1 + water (O)", "type": "nitration of the aromatic ring with nitric acid", "reaction_enthalpy_ev": -1.417}
{"reaction": "C=COc1cccc(NC(CCO)NNC2CCCN2)c1 = C=COc1cccc(NC(C=C)NNC2CCCN2)c1 + water (O)", "type": "loss of water", "reaction_enthalpy_ev": 0.438}
{"reaction": "C=COc1cccnc1 + bromine (BrBr) = BrCC(Br)Oc1cccnc1", "type": "addition of bromine to the C=C bond", "reaction_enthalpy_ev": -1.219}
{"reaction": "C=COc1cccnc1 + hydrogen bromide (Br) = BrCCOc1cccnc1", "type": "addition of hydrogen bromide to the C=C bond", "reaction_enthalpy_ev": -0.649}
{"reaction": "C=COc1cccnc1 + water (O) = CC(O)Oc1cccnc1", "type": "addition of water to the C=C bond", "reaction_enthalpy_ev": -0.818}
{"reaction": "C=COc1cccnc1 + water (O) = OCCOc1cccnc1", "type": "addition of water to the C=C bond", "reaction_enthalpy_ev": -0.369}
{"reaction": "C=Cc1[nH]cnc1Br + hydrogen chloride (Cl) = CC(Cl)c1[nH]cnc1Br", "type": "addition of hydrogen chloride to the C=C bond", "reaction_enthalpy_ev": -0.578}
{"reaction": "C=Cc1[nH]cnc1Br + bromine (BrBr) = BrCC(Br)c1[nH]cnc1Br", "type": "addition of bromine to the C=C bond", "reaction_enthalpy_ev": -1.072}
{"reaction": "C=Cc1[nH]cnc1Br + hydrogen bromide (Br) = CC(Br)c1[nH]cnc1Br", "type": "addition of hydrogen bromide to the C=C bond", "reaction_enthalpy_ev": -0.673}
{"reaction": "C=Cc1[nH]nc(C)c1Oc1c(CC)cccc1C(F)(F)F + 1,3-butadiene (C=CC=C) = CCc1cccc(C(F)(F)F)c1Oc1c(C)n[nH]c1C1CC=CCC1", "type": "Diels-Alder reaction with 1,3-butadiene", "reaction_enthalpy_ev": -1.676}
{"reaction": "C=Cc1[nH]nc(C)c1Oc1c(CC)cccc1C(F)(F)F + hydrogen chloride (Cl) = CCc1cccc(C(F)(F)F)c1Oc1c(C)n[nH]c1C(C)Cl", "type": "addition of hydrogen chloride to the C=C bond", "reaction_enthalpy_ev": -0.599}
{"reaction": "C=Cc1[nH]nc(C)c1Oc1c(CC)cccc1C(F)(F)F + water (O) = CCc1cccc(C(F)(F)F)c1Oc1c(C)n[nH]c1C(C)O", "type": "addition of water to the C=C bond", "reaction_enthalpy_ev": -0.409}
{"reaction": "C=Cc1[nH]nc(C)c1Oc1c(CC)cccc1C(F)(F)F + chlorine (ClCl) = C=Cc1[nH]nc(C)c1Oc1c(C(F)(F)F)ccc(Cl)c1CC + hydrogen chloride (Cl)", "type": "chlorination of the aromatic ring", "reaction_enthalpy_ev": -1.234}
{"reaction": "C=Cc1[nH]nc2c(C)c(C)c(NC(=O)c3ccccc3)cc12 + 1,3-butadiene (C=CC=C) = Cc1c(NC(=O)c2ccccc2)cc2c(C3CC=CCC3)[nH]nc2c1C", "type": "Diels-Alder reaction with 1,3-butadiene", "reaction_enthalpy_ev": -1.646}
{"reaction": "C=Cc1[nH]nc2c(C)c(C)c(NC(=O)c3ccccc3)cc12 + water (O) = Cc1c(NC(=O)c2ccccc2)cc2c(C(C)O)[nH]nc2c1C", "type": "addition of water to the C=C bond", "reaction_enthalpy_ev": -0.412}
{"reaction": "C=Cc1[nH]nc2c(C)c(C)c(NC(=O)c3ccccc3)cc12 + chlorine (ClCl) = C=Cc1[nH]nc2c(C)c(C)c(NC(=O)c3ccccc3)c(Cl)c12 + hydrogen chloride (Cl)", "type": "chlorination of the aromatic ring", "reaction_enthalpy_ev": -1.221}
{"reaction": "C=Cc1[nH]nc2c(C)c(C)c(NC(=O)c3ccccc3)cc12 + hydrogen ([H][H]) = CCc1[nH]nc2c(C)c(C)c(NC(=O)c3ccccc3)cc12", "type": "hydrogenation of the C=C bond", "reaction_enthalpy_ev": -1.192}
{"reaction": "C=Cc1[nH]nnc1F + hydrogen chloride (Cl) = Fc1nn[nH]c1CCCl", "type": "addition of hydrogen chloride to the C=C bond", "reaction_enthalpy_ev": -0.587}
{"reaction": "C=Cc1[nH]nnc1F + bromine (BrBr) = Fc1nn[nH]c1C(Br)CBr", "type": "addition of bromine to the C=C bond", "reaction_enthalpy_ev": -1.030}
{"reaction": "C=Cc1[nH]nnc1F + hydrogen bromide (Br) = CC(Br)c1[nH]nnc1F", "type": "addition of hydrogen bromide to the C=C bond", "reaction_enthalpy_ev": -0.652}
{"reaction": "C=Cc1[nH]nnc1F + 1,3-butadiene (C=CC=C) = Fc1nn[nH]c1C1CC=CCC1", "type": "Diels-Alder reaction with 1,3-butadiene", "reaction_enthalpy_ev": -1.701}
{"reaction": "C=Cc1c(C(=O)C=O)nnc(CS(C)(=O)=O)c1CCO + hydrogen ([H][H]) = C=Cc1c(C(=O)CO)nnc(CS(C)(=O)=O)c1CCO", "type": "hydrogenation of the C=O bond", "reaction_enthalpy_ev": -1.147}
{"reaction": "C=Cc1c(C(=O)C=O)nnc(CS(C)(=O)=O)c1CCO + chlorine (ClCl) = C=Cc1c(C(=O)C=O)nnc(CS(C)(=O)=O)c1CC(O)Cl + hydrogen chloride (Cl)", "type": "chlorination of a saturated carbon", "reaction_enthalpy_ev": -1.363}
{"reaction": "C=Cc1c(C(=O)C=O)nnc(CS(C)(=O)=O)c1CCO + methane (C) = C=Cc1c(C=O)nnc(CS(C)(=O)=O)c1CCO + acetaldehyde (CC=O)", "type": "exchange of groups with methane", "reaction_enthalpy_ev": -0.041}
{"reaction": "C=Cc1c(C(=O)C=O)nnc(CS(C)(=O)=O)c1CCO + hydroxylamine (NO) = C=Cc1c(C(C=O)=NO)nnc(CS(C)(=O)=O)c1CCO + water (O)", "type": "oxime formation", "reaction_enthalpy_ev": -0.625}
{"reaction": "C=Cc1c(C(=O)O)cccc1N(C)CNC1(S)CCNC1 + water (O) = CC(O)c1c(C(=O)O)cccc1N(C)CNC1(S)CCNC1", "type": "addition of water to the C=C bond", "reaction_enthalpy_ev": -0.504}
{"reaction": "C=Cc1c(C(=O)O)cccc1N(C)CNC1(S)CCNC1 + hydrogen chloride (Cl) = CC(Cl)c1c(C(=O)O)cccc1N(C)CNC1(S)CCNC1", "type": "addition of hydrogen chloride to the C=C bond", "reaction_enthalpy_ev": -0.608}
{"reaction": "C=Cc1c(C(=O)O)cccc1N(C)CNC1(S)CCNC1 = C=Cc1ccccc1N(C)CNC1(S)CCNC1 + carbon dioxide (O=C=O)", "type": "loss of carbon dioxide", "reaction_enthalpy_ev": -0.425}
{"reaction": "C=Cc1c(C(=O)O)cccc1N(C)CNC1(S)CCNC1 + bromine (BrBr) = CN(CNC1(S)CCNC1)c1cccc(C(=O)O)c1C(Br)CBr", "type": "addition of bromine to the C=C bond", "reaction_enthalpy_ev": -1.159}
{"reaction": "C=Cc1c(C(C)=O)ccc(C)c1OC(F)(F)F + methylamine (CN) = C=Cc1c(C(C)=NC)ccc(C)c1OC(F)(F)F + water (O)", "type": "imine formation with methylamine", "reaction_enthalpy_ev": -0.073}
{"reaction": "C=Cc1c(C(C)=O)ccc(C)c1OC(F)(F)F + methanol (CO) = C=Cc1c(C(C)(O)OC)ccc(C)c1OC(F)(F)F", "type": "addition of methanol to the carbonyl group", "reaction_enthalpy_ev": -0.289}
{"reaction": "C=Cc1c(C(C)=O)ccc(C)c1OC(F)(F)F + hydrogen bromide (Br) = CC(=O)c1ccc(C)c(OC(F)(F)F)c1C(C)Br", "type": "addition of hydrogen bromide to the C=C bond", "reaction_enthalpy_ev": -0.652}
{"reaction": "C=Cc1c(C(C)=O)ccc(C)c1OC(F)(F)F + water (O) = CC(=O)c1ccc(C)c(OC(F)(F)F)c1C(C)O", "type": "addition of water to the C=C bond", "reaction_enthalpy_ev": -0.485}
{"reaction": "C=Cc1c(CC(S)c2nnon2)nc(SC)c2ccccc12 + hydrogen ([H][H]) = CCc1c(CC(S)c2nnon2)nc(SC)c2ccccc12", "type": "hydrogenation of the C=C bond", "reaction_enthalpy_ev": -1.344}
{"reaction": "C=Cc1c(CC(S)c2nnon2)nc(SC)c2ccccc12 + chlorine (ClCl) = C=Cc1c(C(Cl)C(S)c2nnon2)nc(SC)c2ccccc12 + hydrogen chloride (Cl)", "type": "chlorination of a saturated carbon", "reaction_enthalpy_ev": -1.230}
{"reaction": "C=Cc1c(CC(S)c2nnon2)nc(SC)c2ccccc12 + hydrogen chloride (Cl) = CSc1nc(CC(S)c2nnon2)c(CCCl)c2ccccc12", "type": "addition of hydrogen chloride to the C=C bond", "reaction_enthalpy_ev": -0.604}
{"reaction": "C=Cc1c(CC(S)c2nnon2)nc(SC)c2ccccc12 + hydrogen chloride (Cl) = CSc1nc(CC(S)c2nnon2)c(C(C)Cl)c2ccccc12", "type": "addition of hydrogen chloride to the C=C bond", "reaction_enthalpy_ev": -0.529}